## Bonds broken and formed, calculated (gas phase, 298.15 K, bond dissociation enthalpies in kJ/mol, from a machine-learned potential, ±1.8 kJ/mol)

C#CCCC#CBr + hydrogen, [H][H] -> acetylene, C#C + CCC#CBr; broken C-C in C#CCCC#CBr 525.7, H-H in hydrogen, [H][H] 435.4; formed C-H in acetylene, C#C 557.2, C-H in CCC#CBr 428.5; ΔH 961.1 - 985.7 = -24.6 kJ/mol